# Vibrations of O=C(C1CCC1)[C@@H]1CS[C@H](O)O[C@H]1C(=O)N[C@H]1CCO1, C13H19NO5S, computed (gas phase, harmonic)

Vibrational wavenumbers, cm⁻¹: 19, 32, 43, 44, 61, 66, 74, 103, 113, 139, 148, 156, 189, 229, 252, 268, 277, 290, 306, 351, 379, 408, 429, 435, 489, 521, 579, 596, 633, 656, 669, 724, 734, 750, 770, 789, 812, 833, 847, 881, 904, 916, 941, 949, 960, 965, 989, 1002, 1008, 1023, 1027, 1037, 1054, 1086, 1098, 1112, 1124, 1132, 1154, 1176, 1184, 1207, 1211, 1224, 1234, 1254, 1261, 1263, 1265, 1268, 1273, 1280, 1282, 1301, 1308, 1332, 1342, 1358, 1359, 1384, 1399, 1403, 1420, 1475, 1484, 1492, 1496, 1518, 1539, 1568, 1752, 1756, 3054, 3054, 3055, 3066, 3070, 3076, 3079, 3080, 3090, 3096, 3107, 3114, 3118, 3126, 3129, 3145, 3158, 3611, 3834
Zero-point energy: 201.1 kcal/mol
Entropy at 298.15 K (vibrations below 60 cm^-1 counted as 60): 616.5 J/(mol K)
Rotational constants (GHz): 0.364, 0.211, 0.149